Geometry, computed (gas phase, Å, at the energy minimum)

CC[Si@@](C)([C@H](C)O)n1nnc(P(C)C)n1, C8H19N4OPSi

34
CC[Si@@](C)([C@H](C)O)n1nnc(P(C)C)n1 C8H19N4OPSi
C 2.1078 -1.5477 2.7802
H 2.8381 0.4543 2.6206
P -2.8889 -1.4141 -2.1541
C -2.4773 -0.0798 -3.3438
H 2.7102 2.3361 0.1885
H 1.2399 -2.1463 2.5019
H 2.7554 -1.9810 -0.2642
N -0.4392 -0.5932 -1.0853
C -4.3880 -0.7178 -1.3607
Si 1.7341 0.1348 0.4805
H 1.6861 1.9083 -1.1617
H 2.9934 -1.9953 2.3272
H -1.4826 -0.2547 -3.7486
H 0.6546 2.7876 1.6026
N -0.8346 -0.7624 1.0840
C 1.7362 1.9083 -0.0691
H -0.3678 2.3620 0.2395
H 0.0554 0.1132 2.7894
H 2.6589 -0.8142 -1.5864
H -4.2533 0.3240 -1.0724
C 1.9354 -0.0990 2.3403
H -4.6277 -1.3032 -0.4759
O 0.8766 0.5449 3.0579
H 2.2147 -1.5868 3.8634
H -5.2168 -0.7966 -2.0636
C -1.6912 -0.9790 -0.8553
N -1.9440 -1.0900 0.4759
C 0.6075 2.7638 0.5160
N 0.0620 -0.4734 0.1469
H -2.5058 0.9050 -2.8787
H 0.6610 3.7860 0.1444
H -3.1934 -0.1155 -4.1639
C 2.8712 -0.9291 -0.5237
H 3.9118 -0.6492 -0.3516

Rotational constants (GHz): 0.828, 0.270, 0.256

NC[C@@H]1C=C1c1ccc(Cl)cc1, C10H10ClN

22
NC[C@@H]1C=C1c1ccc(Cl)cc1 C10H10ClN
H -2.6763 0.7337 -1.0447
C 1.4298 0.4350 -1.5611
H -4.2185 -0.2182 0.6528
H 3.4569 -0.6724 -0.2112
H -0.8959 -1.9765 2.6927
H 0.6579 -1.0077 0.9900
H -0.0241 1.9518 -2.8540
C -3.1540 -0.3878 0.7156
H 3.7052 0.5178 0.8551
C -2.2882 0.1402 -0.2285
C -1.2722 -1.3878 1.8696
C 0.0006 0.4547 -1.1128
H 3.3047 1.4545 -1.3660
N 2.9992 0.0937 0.2673
C -0.9116 -0.0916 -0.1386
C -0.4115 -0.8577 0.9171
C -2.6351 -1.1494 1.7577
H 2.0827 1.9117 -0.1776
C 0.2821 1.2317 -2.1190
H 1.7729 -0.4335 -2.1260
Cl -3.7139 -1.8085 2.9400
C 2.5091 1.0662 -0.7183

Rotational constants (GHz): 2.075, 0.367, 0.317